Conformers, computed (gas phase, atoms numbered as in the SMILES, hydrogens last, ±0.4 kJ/mol)

NC(=O)c1ccncc1NC[C@@H]1CCSC1

{"conformer": "1", "shape": "H17-N1-C2-O3 8°; N1-C2-C4-C5 -20°; C8-C9-N10-C11 -16°; C9-N10-C11-C12 -69°; N10-C11-C12-C13 -62°; hydrogen bond N10-H···O3 1.89 Å", "energy_above_the_lowest_kj_per_mol": 0.00}
{"conformer": "2", "shape": "H17-N1-C2-O3 -7°; N1-C2-C4-C5 19°; C8-C9-N10-C11 11°; C9-N10-C11-C12 176°; N10-C11-C12-C13 -65°; hydrogen bond N10-H···O3 1.89 Å", "energy_above_the_lowest_kj_per_mol": 0.38}
{"conformer": "3", "shape": "H17-N1-C2-O3 -8°; N1-C2-C4-C5 19°; C8-C9-N10-C11 17°; C9-N10-C11-C12 68°; N10-C11-C12-C13 178°; hydrogen bond N10-H···O3 1.89 Å", "energy_above_the_lowest_kj_per_mol": 0.49}
{"conformer": "4", "shape": "H17-N1-C2-O3 162°; N1-C2-C4-C5 -19°; C8-C9-N10-C11 -11°; C9-N10-C11-C12 -176°; N10-C11-C12-C13 -179°; hydrogen bond N10-H···O3 1.89 Å", "energy_above_the_lowest_kj_per_mol": 0.52}
{"conformer": "5", "shape": "H17-N1-C2-O3 8°; N1-C2-C4-C5 -16°; C8-C9-N10-C11 -7°; C9-N10-C11-C12 -177°; N10-C11-C12-C13 -64°; hydrogen bond N10-H···O3 1.89 Å", "energy_above_the_lowest_kj_per_mol": 0.97}

N#CC/C=C/[C@@H]1C[C@@H]1c1ccc(Cl)cc1

{"conformer": "1", "shape": "C2-C3-C4-C5 120°; C4-C5-C6-C7 -149°; C7-C8-C9-C10 43°", "energy_above_the_lowest_kj_per_mol": 0.00}
{"conformer": "2", "shape": "C2-C3-C4-C5 1°; C4-C5-C6-C7 -11°; C7-C8-C9-C10 37°", "energy_above_the_lowest_kj_per_mol": 2.22}
{"conformer": "3", "shape": "C2-C3-C4-C5 126°; C4-C5-C6-C7 -11°; C7-C8-C9-C10 -157°", "energy_above_the_lowest_kj_per_mol": 5.13}
{"conformer": "4", "shape": "C2-C3-C4-C5 -111°; C4-C5-C6-C7 20°; C7-C8-C9-C10 42°", "energy_above_the_lowest_kj_per_mol": 6.58}

N#CC/C=C\[C@@H]1C[C@H]1c1ccc(Cl)cc1

{"conformer": "1", "shape": "C2-C3-C4-C5 -70°; C4-C5-C6-C7 -153°; C7-C8-C9-C10 128°", "energy_above_the_lowest_kj_per_mol": 0.00}
{"conformer": "2", "shape": "C2-C3-C4-C5 123°; C4-C5-C6-C7 150°; C7-C8-C9-C10 -150°", "energy_above_the_lowest_kj_per_mol": 5.91}
{"conformer": "3", "shape": "C2-C3-C4-C5 -114°; C4-C5-C6-C7 -62°; C7-C8-C9-C10 34°", "energy_above_the_lowest_kj_per_mol": 8.72}
{"conformer": "4", "shape": "C2-C3-C4-C5 -113°; C4-C5-C6-C7 -80°; C7-C8-C9-C10 33°", "energy_above_the_lowest_kj_per_mol": 9.42}
{"conformer": "5", "shape": "C2-C3-C4-C5 109°; C4-C5-C6-C7 -52°; C7-C8-C9-C10 -51°", "energy_above_the_lowest_kj_per_mol": 9.74}

NCO[C@@H]1N[C@@H](NN)C[C@H](NO)O1

{"conformer": "1", "shape": "H14-N1-C2-O3 -57°; N1-C2-O3-C4 176°; C2-O3-C4-N5 -170°; N5-C6-N7-N8 -65°; C6-N7-N8-H22 153°; O3 on C4 equatorial; N7 on C6 axial; N11 on C10 equatorial", "energy_above_the_lowest_kj_per_mol": 0.00}
{"conformer": "2", "shape": "H14-N1-C2-O3 76°; N1-C2-O3-C4 -91°; C2-O3-C4-N5 -177°; N5-C6-N7-N8 -64°; C6-N7-N8-H22 154°; O3 on C4 equatorial; N7 on C6 axial; N11 on C10 equatorial", "energy_above_the_lowest_kj_per_mol": 12.61}
{"conformer": "3", "shape": "H14-N1-C2-O3 -60°; N1-C2-O3-C4 -85°; C2-O3-C4-N5 -170°; N5-C6-N7-N8 60°; C6-N7-N8-H22 163°", "energy_above_the_lowest_kj_per_mol": 14.57}
{"conformer": "4", "shape": "H14-N1-C2-O3 -60°; N1-C2-O3-C4 -171°; C2-O3-C4-N5 -88°; N5-C6-N7-N8 -70°; C6-N7-N8-H22 -31°; O3 on C4 equatorial; N7 on C6 axial; N11 on C10 equatorial; hydrogen bond O12-H···O13 2.19 Å", "energy_above_the_lowest_kj_per_mol": 15.51}
{"conformer": "5", "shape": "H14-N1-C2-O3 -57°; N1-C2-O3-C4 173°; C2-O3-C4-N5 -170°; N5-C6-N7-N8 -155°; C6-N7-N8-H22 30°", "energy_above_the_lowest_kj_per_mol": 20.95}

C[C@@H](Oc1nccnc1CNC[C@@H]1CN[C@@H]2NCC[C@H]12)N(C)C

{"conformer": "1", "shape": "C1-C2-O3-C4 -93°; C2-O3-C4-N5 -8°; N8-C9-C10-N11 91°; C9-C10-N11-C12 180°; C10-N11-C12-C13 -93°", "energy_above_the_lowest_kj_per_mol": 0.00}
{"conformer": "2", "shape": "C1-C2-O3-C4 -85°; C2-O3-C4-N5 3°; N8-C9-C10-N11 18°; C9-C10-N11-C12 -162°; C10-N11-C12-C13 -83°", "energy_above_the_lowest_kj_per_mol": 4.56}
{"conformer": "3", "shape": "C1-C2-O3-C4 -81°; C2-O3-C4-N5 0°; N8-C9-C10-N11 116°; C9-C10-N11-C12 -58°; C10-N11-C12-C13 178°", "energy_above_the_lowest_kj_per_mol": 9.76}
{"conformer": "4", "shape": "C1-C2-O3-C4 -164°; C2-O3-C4-N5 19°; N8-C9-C10-N11 119°; C9-C10-N11-C12 -64°; C10-N11-C12-C13 -91°", "energy_above_the_lowest_kj_per_mol": 12.65}
{"conformer": "5", "shape": "C1-C2-O3-C4 -85°; C2-O3-C4-N5 6°; N8-C9-C10-N11 114°; C9-C10-N11-C12 176°; C10-N11-C12-C13 81°", "energy_above_the_lowest_kj_per_mol": 21.01}

CSCNC(=O)c1cccc(Cl)c1

{"conformer": "1", "shape": "C1-S2-C3-N4 -65°; S2-C3-N4-C5 103°; C3-N4-C5-O6 6°; N4-C5-C7-C8 -22°", "energy_above_the_lowest_kj_per_mol": 0.00}
{"conformer": "2", "shape": "C1-S2-C3-N4 -65°; S2-C3-N4-C5 106°; C3-N4-C5-O6 7°; N4-C5-C7-C8 -154°", "energy_above_the_lowest_kj_per_mol": 0.58}
{"conformer": "3", "shape": "C1-S2-C3-N4 -67°; S2-C3-N4-C5 106°; C3-N4-C5-O6 8°; N4-C5-C7-C8 27°", "energy_above_the_lowest_kj_per_mol": 0.87}